Calculated positions (Å) and forces (kJ/mol/Å, ±0.9), distorted molecules. Atoms in the order of the SMILES, hydrogens last

**CC(C)COCS(C)(=O)=O**

Energy above the relaxed shape: 653.5 kJ/mol

C1: at (-2.234, -0.444, -2.198); force (-64.2, -49.9, 77.9)
C2: at (-1.740, 0.098, -0.767); force (289.4, 774.4, -844.1)
C3: at (-1.736, -0.884, 0.106); force (-677.0, 178.3, 1134.5)
C4: at (-0.155, 0.602, -0.959); force (-451.4, -702.1, -747.2)
O5: at (0.190, 0.939, 0.180); force (521.4, 460.5, 750.3)
C6: at (1.594, 1.235, 0.207); force (186.4, 265.5, -112.3)
S7: at (2.530, -0.070, 0.873); force (160.5, -214.0, 577.7)
C8: at (1.728, -0.182, 2.695); force (-305.3, -386.3, -495.3)
O9: at (4.009, 0.189, 1.051); force (-375.9, 9.9, -123.2)
O10: at (2.055, -1.336, 0.388); force (40.8, 13.8, -144.1)
H11: at (-1.942, 0.059, -3.171); force (-110.9, 55.5, 140.5)
H12: at (-3.319, -0.735, -1.952); force (114.4, 89.0, -129.7)
H13: at (-1.797, -1.405, -2.466); force (36.2, -40.2, 82.1)
H14: at (-2.282, 1.103, -0.533); force (54.2, -198.8, -5.8)
H15: at (-1.444, -1.788, -0.011); force (229.1, -542.3, -127.1)
H16: at (-3.032, -0.938, 0.314); force (317.0, -68.4, -6.9)
H17: at (-1.396, -0.466, 1.343); force (-78.4, -133.7, -357.5)
H18: at (0.316, -0.481, -1.147); force (-46.3, 196.8, -70.8)
H19: at (-0.029, 1.255, -1.836); force (9.8, 21.7, 42.8)
H20: at (1.974, 2.224, 0.714); force (-137.7, -179.3, -32.5)
H21: at (2.153, 1.352, -0.795); force (-151.8, -17.5, 64.2)
H22: at (0.499, -0.480, 2.474); force (344.0, 143.0, 59.9)
H23: at (2.129, -1.154, 2.994); force (42.7, 70.4, 50.2)
H24: at (1.941, 0.710, 3.105); force (53.3, 253.6, 216.3)

**CP(C)COCc1cccs1**

Energy above the relaxed shape: 162.9 kJ/mol

C1: at (0.152, 1.093, -3.365); force (208.1, 19.0, -73.9)
P2: at (0.169, -0.517, -2.588); force (197.8, -125.9, -37.9)
C3: at (1.928, -0.531, -1.827); force (-57.9, -74.1, -191.7)
C4: at (-0.672, -0.151, -1.119); force (-402.7, 212.9, 348.4)
O5: at (-0.257, 1.043, -0.370); force (116.8, 46.6, -84.3)
C6: at (-0.855, 1.286, 0.900); force (-219.9, -381.8, -281.1)
C7: at (-0.407, 0.319, 1.904); force (-577.2, -162.6, 103.2)
C8: at (-1.349, -0.510, 2.644); force (525.1, 12.6, 61.7)
C9: at (-0.611, -1.384, 3.536); force (95.8, 49.4, -66.3)
C10: at (0.784, -1.254, 3.318); force (-225.2, -64.6, 100.2)
S11: at (1.108, -0.085, 2.182); force (373.7, -4.7, -6.4)
H12: at (-0.780, 1.291, -3.777); force (-188.8, 46.1, -34.7)
H13: at (0.496, 1.891, -2.717); force (-7.1, 12.3, 4.8)
H14: at (0.795, 1.050, -4.270); force (-2.6, -0.2, 61.8)
H15: at (2.046, 0.412, -1.295); force (39.7, -20.3, -6.7)
H16: at (1.997, -1.420, -1.175); force (5.3, 54.4, -19.3)
H17: at (2.614, -0.689, -2.733); force (-62.3, 47.3, 149.5)
H18: at (-1.800, 0.030, -1.267); force (117.1, -7.5, -68.1)
H19: at (-0.814, -0.913, -0.370); force (85.3, -106.7, 4.0)
H20: at (-0.697, 2.219, 1.188); force (132.2, 412.4, 77.9)
H21: at (-1.970, 1.263, 0.717); force (72.7, -42.1, 65.9)
H22: at (-2.362, -0.475, 2.599); force (-258.2, 35.8, -29.8)
H23: at (-0.981, -2.059, 4.329); force (-3.9, 47.1, -81.4)
H24: at (1.543, -1.793, 3.841); force (36.1, -5.7, 3.9)

**C=CC(=C)/C=C\C#N**

Energy above the relaxed shape: 40.1 kJ/mol

C1: at (-1.549, -1.814, -0.723); force (246.7, 241.8, -52.8)
C2: at (-0.877, -1.439, 0.386); force (-71.0, -75.9, -16.0)
C3: at (0.129, -0.435, 0.463); force (246.3, 281.4, -13.7)
C4: at (0.722, 0.014, 1.633); force (-343.8, -317.6, -31.9)
C5: at (0.605, 0.225, -0.833); force (-85.9, -177.2, 167.9)
C6: at (0.808, 1.515, -1.020); force (60.5, 47.5, -207.4)
C7: at (0.582, 2.536, -0.094); force (-10.7, 73.3, 90.1)
N8: at (0.438, 3.406, 0.657); force (-4.1, 5.5, -0.6)
H9: at (-1.300, -1.332, -1.697); force (-42.9, -49.2, 84.4)
H10: at (-2.239, -2.563, -0.698); force (-169.8, -172.1, 1.4)
H11: at (-1.088, -1.914, 1.327); force (-22.4, -23.3, 22.5)
H12: at (1.421, 0.762, 1.724); force (140.6, 138.9, -10.9)
H13: at (0.315, -0.453, 2.566); force (63.7, 53.4, -73.1)
H14: at (0.761, -0.453, -1.648); force (15.6, -11.3, -38.3)
H15: at (1.160, 1.845, -2.018); force (-22.8, -15.1, 78.2)

**O=S(=O)(O)Cc1ccc(F)cc1**

Energy above the relaxed shape: 494.1 kJ/mol

O1: at (-1.001, 0.878, 2.515); force (1357.5, 369.0, 1302.8)
S2: at (-1.891, 0.529, 1.700); force (-1858.7, 337.4, -1474.0)
O3: at (-3.274, 1.211, 1.742); force (436.6, -278.8, 52.9)
O4: at (-2.129, -0.923, 1.445); force (-130.9, -220.4, 6.5)
C5: at (-1.389, 1.001, 0.054); force (231.2, 224.2, 9.8)
C6: at (-0.112, 0.342, -0.478); force (207.6, 603.5, 558.9)
C7: at (-0.109, -0.753, -1.095); force (39.1, -606.2, -603.8)
C8: at (1.213, -1.376, -1.643); force (-1090.6, -273.5, -127.4)
C9: at (2.244, -0.976, -1.042); force (580.7, -185.8, -202.2)
F10: at (3.387, -1.594, -1.466); force (66.9, -16.2, 45.1)
C11: at (2.417, 0.118, -0.335); force (-669.0, 356.8, 228.0)
C12: at (1.206, 0.813, 0.028); force (1.2, -26.4, -6.4)
H13: at (-1.425, -1.333, 1.884); force (163.2, -202.5, 87.5)
H14: at (-1.303, 2.151, 0.064); force (25.8, -160.2, 41.6)
H15: at (-2.161, 0.905, -0.633); force (-161.3, -85.9, -90.5)
H16: at (-1.142, -1.062, -1.451); force (159.8, -43.1, 14.8)
H17: at (0.914, -2.291, -2.275); force (160.5, 152.4, 94.8)
H18: at (3.277, 0.403, 0.029); force (421.1, 131.4, 164.5)
H19: at (1.145, 1.650, 0.776); force (59.2, -75.6, -102.7)

**C#CC[C@@H](O)OC(C)=O**

Energy above the relaxed shape: 517.0 kJ/mol

C1: at (-2.803, -1.554, 0.310); force (-317.6, -669.4, -237.2)
C2: at (-2.053, -0.885, 0.909); force (121.9, 466.3, 215.1)
C3: at (-1.520, 0.344, 1.437); force (516.5, -90.3, -209.0)
C4: at (-0.574, 1.026, 0.214); force (258.9, -410.1, 665.1)
O5: at (0.160, 2.062, 0.845); force (-241.5, -117.7, -40.1)
O6: at (0.534, -0.163, 0.166); force (-121.3, 313.8, -361.4)
C7: at (1.306, 0.261, -1.044); force (352.7, -2025.4, 1156.6)
C8: at (2.487, -0.928, -1.258); force (-968.9, -260.9, 969.6)
O9: at (1.239, 1.168, -1.555); force (-197.9, 1748.6, -989.2)
H10: at (-3.126, -2.635, 0.129); force (19.3, 234.4, -12.9)
H11: at (-2.020, 1.215, 1.661); force (-221.4, 99.3, 118.3)
H12: at (-0.762, -0.001, 2.217); force (-85.0, 120.8, -77.0)
H13: at (-1.062, 1.158, -0.702); force (-35.3, 44.1, -126.5)
H14: at (0.519, 2.470, 0.095); force (124.4, 149.7, -123.5)
H15: at (2.959, -0.628, -1.961); force (597.5, 282.6, -846.2)
H16: at (2.944, -0.906, -0.257); force (24.2, -21.5, -68.6)
H17: at (1.804, -1.866, -1.318); force (173.6, 135.7, -33.1)

**C=C(C)C(=O)CC(=O)SC**

Energy above the relaxed shape: 484.9 kJ/mol

C1: at (1.396, -1.415, 0.847); force (200.2, 250.3, 442.7)
C2: at (0.888, -1.373, -0.331); force (-341.5, -260.2, -487.8)
C3: at (1.556, -2.019, -1.679); force (371.9, 235.7, 912.4)
C4: at (-0.705, -1.141, -0.545); force (422.3, -151.2, -476.9)
O5: at (-1.047, -1.333, -1.777); force (-23.8, 103.2, 502.5)
C6: at (-1.396, -0.685, 0.668); force (-534.9, 1022.2, -1470.5)
C7: at (-1.004, 0.889, 0.811); force (87.9, -242.6, 601.5)
O8: at (-0.495, 1.198, 1.943); force (-85.1, -41.5, -333.4)
S9: at (-1.519, 1.954, -0.335); force (-54.4, 70.5, -256.1)
C10: at (-0.743, 3.460, 0.239); force (-399.6, -109.2, 314.9)
H11: at (0.827, -0.847, 1.729); force (140.7, -158.7, -165.8)
H12: at (2.522, -1.530, 0.941); force (-156.1, -27.1, 25.8)
H13: at (1.221, -2.857, -1.961); force (-320.5, -569.5, -208.0)
H14: at (1.506, -1.270, -2.251); force (-36.9, 490.4, -512.5)
H15: at (2.624, -2.201, -1.413); force (-54.7, 28.6, -16.2)
H16: at (-1.255, -1.171, 1.361); force (265.1, -791.3, 1231.2)
H17: at (-2.481, -0.731, 0.277); force (113.3, 22.4, 122.5)
H18: at (-1.254, 3.560, 1.257); force (62.3, 32.0, -109.8)
H19: at (-1.043, 4.284, -0.323); force (18.3, 103.9, -121.3)
H20: at (0.201, 3.233, 0.514); force (325.8, -8.0, 4.6)

**C/N=C(/Br)CC(C)(C)C**

Energy above the relaxed shape: 142.0 kJ/mol

C1: at (0.341, 2.359, 1.729); force (-372.4, -221.6, -124.9)
N2: at (-0.407, 1.147, 2.346); force (51.6, 234.1, 1.0)
C3: at (-0.290, 0.023, 1.873); force (96.0, -185.9, -190.2)
Br4: at (-1.298, -1.449, 2.706); force (19.1, 39.2, 2.0)
C5: at (0.598, -0.512, 0.685); force (176.6, 232.6, 147.1)
C6: at (0.018, -0.504, -0.693); force (-126.6, -534.7, 25.2)
C7: at (-1.213, -1.562, -0.636); force (131.1, 145.9, -386.0)
C8: at (-0.441, 0.758, -1.206); force (-181.3, 355.0, 165.3)
C9: at (1.047, -1.141, -1.651); force (206.9, 103.1, 114.7)
H10: at (1.103, 2.050, 1.012); force (-12.5, 41.0, 19.3)
H11: at (0.640, 2.852, 2.575); force (120.5, 137.9, 157.6)
H12: at (-0.554, 2.929, 1.280); force (172.3, -60.8, 29.7)
H13: at (0.943, -1.488, 1.003); force (1.7, -19.3, -25.9)
H14: at (1.554, 0.174, 0.607); force (-149.5, -112.1, 54.0)
H15: at (-1.554, -1.653, -1.730); force (26.1, 6.4, 137.9)
H16: at (-2.018, -1.192, -0.099); force (-136.6, 56.6, 114.0)
H17: at (-0.936, -2.539, -0.346); force (47.1, -82.0, 61.1)
H18: at (0.421, 1.524, -1.152); force (-141.8, -90.7, -73.7)
H19: at (-1.294, 1.185, -0.461); force (182.8, -74.1, -151.0)
H20: at (-0.985, 0.628, -2.154); force (74.0, 40.7, 6.5)
H21: at (0.740, -1.177, -2.669); force (-56.0, -7.4, -68.9)
H22: at (1.926, -0.440, -1.620); force (-48.6, -48.8, -26.4)
H23: at (1.503, -2.116, -1.370); force (-80.5, 44.9, 11.6)

**CC(=O)C/C(O)=C\C(N)=O**

Energy above the relaxed shape: 511.5 kJ/mol

C1: at (0.195, -2.755, -1.292); force (-526.4, -254.9, 94.2)
C2: at (-0.792, -1.919, -0.526); force (-463.6, 192.9, 206.0)
O3: at (-2.089, -2.030, -0.545); force (521.6, -24.5, -52.4)
C4: at (-0.208, -0.785, 0.510); force (189.6, -42.9, -405.1)
C5: at (-0.778, 0.643, 0.428); force (-490.3, -487.5, 197.5)
O6: at (-2.296, 0.382, 0.603); force (457.8, 1313.6, 153.5)
C7: at (-0.233, 1.853, 0.562); force (-112.3, -815.3, -40.3)
C8: at (1.110, 1.745, 0.357); force (194.4, 914.8, 16.9)
N9: at (1.470, 3.165, 0.364); force (314.7, 340.5, 108.5)
O10: at (1.899, 0.959, 0.052); force (275.3, -378.6, -73.7)
H11: at (0.859, -3.250, -0.637); force (41.5, -85.6, 68.2)
H12: at (-0.499, -3.411, -1.943); force (154.2, 51.0, 108.2)
H13: at (0.734, -2.179, -1.878); force (253.0, 288.1, -280.6)
H14: at (-0.214, -1.251, 1.450); force (-51.4, -14.7, 148.7)
H15: at (0.857, -0.765, 0.197); force (-60.9, 19.2, 52.8)
H16: at (-2.361, -0.426, 0.460); force (-114.2, -1117.7, -217.6)
H17: at (-1.012, 2.409, 0.565); force (-354.1, 544.4, 26.2)
H18: at (2.529, 3.611, 0.430); force (-332.7, -220.4, -39.6)
H19: at (0.822, 3.943, 0.733); force (103.9, -222.6, -71.5)